Electron affinities of radicals, computed (isolated molecules, 298.15 K, ±0.019 eV)

| radical | anion | electron affinity (eV) |
| --- | --- | --- |
| CP(C)CC([NH])=S | CP(C)CC([NH-])=S | 2.740 |